Vibrations (computed, gas phase, harmonic)

C=CO[C@@H](/C=C\SC)OC, C7H12O2S

Vibrational wavenumbers, cm⁻¹: 21, 68, 73, 92, 114, 158, 162, 192, 222, 234, 276, 330, 409, 467, 590, 627, 664, 717, 726, 749, 797, 859, 937, 947, 964, 977, 990, 997, 1030, 1088, 1150, 1185, 1200, 1229, 1232, 1330, 1357, 1361, 1396, 1408, 1444, 1475, 1479, 1492, 1501, 1518, 1649, 1681, 3027, 3041, 3049, 3097, 3140, 3152, 3152, 3163, 3179, 3201, 3207, 3279
Zero-point energy: 113.3 kcal/mol
Entropy at 298.15 K (vibrations below 60 cm^-1 counted as 60): 461.9 J/(mol K)
Rotational constants (GHz): 2.278, 0.564, 0.552

C=CO[C@@H](/C=C/SC)c1ccncc1, C11H13NOS

Vibrational wavenumbers, cm⁻¹: 31, 42, 52, 68, 86, 125, 142, 163, 169, 229, 244, 260, 300, 356, 383, 421, 495, 560, 629, 672, 676, 709, 740, 765, 779, 823, 835, 840, 891, 905, 966, 971, 981, 983, 989, 997, 1006, 1008, 1029, 1078, 1089, 1105, 1220, 1232, 1242, 1245, 1269, 1315, 1335, 1346, 1360, 1363, 1390, 1444, 1447, 1478, 1492, 1530, 1613, 1648, 1668, 1679, 3002, 3051, 3142, 3155, 3160, 3168, 3170, 3175, 3180, 3187, 3208, 3208, 3274
Zero-point energy: 135.8 kcal/mol
Entropy at 298.15 K (vibrations below 60 cm^-1 counted as 60): 510.0 J/(mol K)
Rotational constants (GHz): 0.762, 0.410, 0.302

C=CO[C@@H](/C=C\SC)c1ccncc1, C11H13NOS

Vibrational wavenumbers, cm⁻¹: 20, 35, 56, 74, 110, 133, 155, 173, 182, 221, 252, 284, 373, 383, 384, 477, 516, 550, 630, 648, 677, 712, 731, 734, 752, 772, 824, 849, 891, 907, 954, 978, 981, 986, 990, 1004, 1006, 1009, 1042, 1074, 1093, 1113, 1209, 1230, 1236, 1246, 1271, 1311, 1349, 1356, 1360, 1373, 1388, 1441, 1452, 1478, 1491, 1531, 1610, 1646, 1656, 1681, 3015, 3052, 3144, 3156, 3159, 3169, 3169, 3171, 3180, 3185, 3207, 3227, 3266
Zero-point energy: 136.0 kcal/mol
Entropy at 298.15 K (vibrations below 60 cm^-1 counted as 60): 501.6 J/(mol K)
Rotational constants (GHz): 0.896, 0.404, 0.296